## Electron affinities of radicals, calculated (isolated molecules, 298.15 K, ±2 kJ/mol)

| radical | anion | electron affinity (kJ/mol) |
| --- | --- | --- |
| O=[N+]([O-])c1sc([S])nc1C(F)F | O=[N+]([O-])c1sc([S-])nc1C(F)F | 374 |
| [NH]c1ccc2cc(S)oc2c1 | [NH-]c1ccc2cc(S)oc2c1 | 182 |
| Nc1ccc2cc([S])oc2c1 | Nc1ccc2cc([S-])oc2c1 | 222 |
| [CH2]S(=O)C#CCc1ccc(OC)cc1 | [CH2-]S(=O)C#CCc1ccc(OC)cc1 | 207 |
| COc1ccc([CH]C(=O)C2CC2)cc1 | COc1ccc([CH-]C(=O)C2CC2)cc1 | 188 |
| COc1ccc(CC(=O)[C]2CC2)cc1 | COc1ccc(CC(=O)[C-]2CC2)cc1 | 179 |
| CSC[N]C(=O)c1cccc(C(C)(C)C)c1 | CSC[N-]C(=O)c1cccc(C(C)(C)C)c1 | 302 |
| CN(C)C1CCN([S])CC1 | CN(C)C1CCN([S-])CC1 | 133 |
| [C]#CCOC(=O)NCc1ccccc1 | [C-]#CCOC(=O)NCc1ccccc1 | 329 |
| C#CCOC(=O)[N]Cc1ccccc1 | C#CCOC(=O)[N-]Cc1ccccc1 | 289 |
| CC(C)OC(=O)[CH]N | CC(C)OC(=O)[CH-]N | 96 |
| CC(C)OC(=O)C[NH] | CC(C)OC(=O)C[NH-] | 106 |